# Calculated binding of pairs of molecules (isolated molecules, best geometry found, against the relaxed molecules far apart, from a machine-learned potential, ±0.1 kcal/mol)

pair: interaction energy (kcal/mol), closest contact
CS/C=C/O with Fc1ccccc1 (fluorobenzene): -5.0, H···C 2.43 Å
c1cc[nH]c1 (pyrrole) with CS(C)=O (dimethyl sulfoxide): -9.6, H···O 1.89 Å
CO (methanol) with COC=O (methyl formate): -6.4, H···O 1.94 Å
C[SiH2]CN with CBr (bromomethane): -4.0, N···H 2.49 Å